Calculated conformers of O=S(=O)(NCO)[C@]1(/N=C/c2ncno2)CCCN1 (gas phase, atoms numbered as in the SMILES, hydrogens last, from a machine-learned potential, ±0.1 kcal/mol)

| conformer | shape | ΔE (kcal/mol) |
| --- | --- | --- |
| 1 | O1-S2-N4-C5 149°; S2-N4-C5-O6 -72°; N4-C5-O6-H22 68°; O1-S2-C7-N8 171°; S2-C7-N8-C9 128°; hydrogen bond O6-H···O3 2.24 Å | 0.00 |
| 2 | O1-S2-N4-C5 165°; S2-N4-C5-O6 86°; N4-C5-O6-H22 -59°; O1-S2-C7-N8 59°; S2-C7-N8-C9 -75°; hydrogen bond O6-H···N18 1.94 Å | 2.45 |
| 3 | O1-S2-N4-C5 -171°; S2-N4-C5-O6 -87°; N4-C5-O6-H22 63°; O1-S2-C7-N8 68°; S2-C7-N8-C9 -69°; hydrogen bond O6-H···N18 1.91 Å | 3.36 |
| 4 | O1-S2-N4-C5 34°; S2-N4-C5-O6 -127°; N4-C5-O6-H22 64°; O1-S2-C7-N8 -172°; S2-C7-N8-C9 -76° | 5.31 |
| 5 | O1-S2-N4-C5 64°; S2-N4-C5-O6 76°; N4-C5-O6-H22 -60°; O1-S2-C7-N8 53°; S2-C7-N8-C9 -67° | 6.33 |